# Computed geometry and vibrations (gas phase, Å, at the energy minimum)

## OCCO/C=C\[C@H]1CO1, C6H10O3

Harmonic vibrations (cm^-1): 70, 106, 124, 166, 194, 276, 307, 368, 418, 519, 583, 620, 732, 778, 790, 843, 893, 898, 945, 959, 1040, 1048, 1106, 1113, 1131, 1155, 1178, 1190, 1247, 1268, 1299, 1323, 1387, 1417, 1422, 1459, 1463, 1496, 1501, 1521, 1712, 3002, 3016, 3090, 3126, 3132, 3133, 3152, 3206, 3234, 3684
Zero-point energy: 4.330 eV
Entropy at 298.15 K (vibrations below 60 cm^-1 counted as 60): 390.0 J/(mol K)
Rotational constants (GHz): 2.482, 1.316, 1.032

19
OCCO/C=C\[C@H]1CO1 C6H10O3
H 2.0160 -1.5128 1.1467
O -1.1426 1.1558 -1.1347
H 0.9366 -1.7083 -1.0724
O 0.6327 0.0243 0.9739
C -0.4286 -0.8092 1.1016
C 1.8322 -0.6190 0.5404
C 1.7361 -0.9728 -0.9282
O 1.5313 0.1647 -1.7271
H 2.6256 0.1047 0.7066
H -0.2262 -1.7584 1.5897
C -1.3203 2.0124 -0.0003
H -1.8655 2.9234 -0.2103
H -2.4479 -1.1842 0.9060
C -2.0254 0.7280 -0.0747
H -0.4541 2.0911 0.6398
C -1.6558 -0.4820 0.6906
H -3.0652 0.7654 -0.3742
H 0.6487 0.5092 -1.5283
H 2.6724 -1.4323 -1.2451

## C[C@H]1CC[C@H](C2CCC2)C1, C10H18

Harmonic vibrations (cm^-1): 30, 75, 125, 139, 195, 235, 281, 305, 350, 417, 447, 545, 621, 670, 756, 788, 823, 862, 897, 911, 916, 934, 938, 953, 964, 989, 1013, 1034, 1046, 1070, 1115, 1122, 1137, 1175, 1201, 1221, 1228, 1252, 1256, 1262, 1262, 1272, 1289, 1296, 1311, 1316, 1330, 1340, 1356, 1396, 1408, 1415, 1481, 1489, 1489, 1496, 1503, 1506, 1512, 1517, 3004, 3016, 3022, 3025, 3028, 3038, 3038, 3048, 3052, 3065, 3078, 3087, 3098, 3101, 3105, 3109, 3112, 3129
Zero-point energy: 7.094 eV
Entropy at 298.15 K (vibrations below 60 cm^-1 counted as 60): 413.8 J/(mol K)
Rotational constants (GHz): 3.009, 0.721, 0.632

28
C[C@H]1CC[C@H](C2CCC2)C1 C10H18
C -2.5344 -0.8411 -0.5038
H 0.1746 -1.5071 -0.9685
H -3.5858 -2.4821 0.6566
C -1.5611 -1.6426 1.2378
H 3.0807 1.4633 1.7977
C -3.0310 -1.5542 0.7726
C 1.2854 -0.2507 0.4189
H 2.1494 -0.8408 0.1006
H 1.3516 2.4335 -1.5989
C 0.0809 -0.5227 -0.5027
H 1.0796 -0.5091 1.4593
H -2.3305 -1.5580 -1.3009
C 1.6128 1.2289 0.2219
H -1.3445 0.4668 0.7598
H 3.7598 1.0569 0.2217
H 2.2697 0.9427 -1.7971
H -3.1329 -0.0251 -0.9037
H -1.0982 -2.5737 0.9065
H -0.7353 1.2418 -1.4744
C -1.2300 -0.4971 0.2531
H -3.6022 -0.8749 1.4037
C 1.4147 1.3920 -1.2833
H 0.1213 0.1984 -2.5916
H 0.8495 1.8250 0.7345
C 0.1394 0.5957 -1.5779
H -1.3466 -1.4947 2.2942
C 2.9841 1.6365 0.7257
H 3.1790 2.6925 0.5381

## O=C(N/C=C\c1c[nH]cn1)[C@H]1CCC[C@H]2CCCO[C@H]2O1, C15H21N3O3

Harmonic vibrations (cm^-1): 21, 28, 53, 60, 65, 95, 112, 151, 168, 188, 208, 245, 262, 281, 289, 304, 332, 363, 386, 431, 493, 510, 528, 532, 543, 575, 594, 634, 652, 656, 704, 723, 739, 764, 777, 788, 801, 807, 816, 834, 837, 856, 886, 933, 945, 948, 967, 975, 980, 992, 1006, 1028, 1044, 1054, 1085, 1096, 1105, 1107, 1116, 1141, 1144, 1153, 1172, 1204, 1228, 1233, 1247, 1254, 1263, 1291, 1297, 1310, 1314, 1318, 1341, 1346, 1348, 1361, 1368, 1374, 1379, 1393, 1400, 1406, 1409, 1420, 1426, 1477, 1490, 1492, 1498, 1505, 1510, 1518, 1531, 1537, 1602, 1713, 1748, 3019, 3023, 3031, 3041, 3041, 3043, 3050, 3053, 3064, 3073, 3081, 3094, 3097, 3103, 3125, 3198, 3227, 3258, 3284, 3517, 3680
Zero-point energy: 9.779 eV
Entropy at 298.15 K (vibrations below 60 cm^-1 counted as 60): 575.6 J/(mol K)
Rotational constants (GHz): 0.395, 0.280, 0.191

42
O=C(N/C=C\c1c[nH]cn1)[C@H]1CCC[C@H]2CCCO[C@H]2O1 C15H21N3O3
H 0.0650 2.8158 -2.7217
C 1.0127 0.7066 4.4552
C 0.4551 -0.0603 3.4614
H 1.9323 0.2700 -0.2000
H 2.3626 2.3386 4.2518
H 1.1131 2.3972 -0.5681
H -0.7042 0.8435 -0.3104
H 2.2371 1.9783 1.7524
H 3.3531 0.7123 -1.1524
H 0.9144 0.6753 5.5241
H 2.4030 2.7676 -1.7014
N 0.9053 0.3886 2.2279
H 0.4823 -1.2476 -3.0933
N -0.6723 -1.7444 1.2894
O -2.0930 -3.3521 0.5169
C -2.0559 -1.4652 -1.8085
C 1.7076 1.3935 2.4847
C -1.2454 0.9133 -1.2543
H 1.2139 1.7696 -3.5418
H -2.8220 -0.1797 -0.2567
H -0.6147 -3.0493 -1.6169
C -1.2644 -2.4826 0.3137
C -0.2745 0.7073 -2.4164
C -0.8650 -2.1125 -1.1083
C -2.4147 -0.0838 -1.2651
H -1.8391 -1.4004 -2.8765
N 1.8065 1.6273 3.8154
H -1.6455 1.9281 -1.3110
C -0.9705 -1.9214 2.6288
O 0.2777 -1.2783 -1.0489
H -2.8998 -2.1467 -1.7012
H 0.0025 -1.0352 1.0301
C 2.2676 0.6617 -1.1608
O 1.9542 -0.2830 -2.1843
C 0.5953 -0.5765 -2.2384
H -3.2193 0.3130 -1.8872
C 1.6357 2.0340 -1.4548
H -1.6617 -2.7275 2.8223
H -0.7654 -1.4099 4.6300
H -0.8606 0.5810 -3.3306
C 0.6546 1.9043 -2.6160
C -0.4635 -1.1706 3.6209

## O=C(N/C=C\c1c[nH]cn1)[C@H]1CCC[C@H]2CCCO[C@@H]2O1, C15H21N3O3

Harmonic vibrations (cm^-1): 16, 28, 46, 63, 66, 83, 129, 141, 150, 200, 208, 233, 251, 279, 298, 307, 333, 346, 395, 413, 438, 488, 506, 516, 524, 553, 571, 582, 627, 652, 655, 703, 735, 763, 780, 788, 804, 826, 838, 845, 862, 868, 886, 944, 948, 958, 976, 980, 983, 998, 1021, 1036, 1060, 1090, 1092, 1097, 1109, 1115, 1132, 1137, 1146, 1151, 1184, 1209, 1226, 1235, 1239, 1244, 1264, 1268, 1295, 1301, 1310, 1319, 1331, 1342, 1352, 1356, 1373, 1383, 1384, 1393, 1395, 1403, 1417, 1418, 1445, 1471, 1488, 1492, 1498, 1503, 1506, 1512, 1521, 1537, 1601, 1710, 1735, 2948, 3001, 3007, 3030, 3040, 3042, 3045, 3048, 3062, 3066, 3079, 3083, 3090, 3104, 3107, 3197, 3227, 3266, 3280, 3459, 3683
Zero-point energy: 9.751 eV
Entropy at 298.15 K (vibrations below 60 cm^-1 counted as 60): 579.7 J/(mol K)
Rotational constants (GHz): 0.471, 0.227, 0.170

42
O=C(N/C=C\c1c[nH]cn1)[C@H]1CCC[C@H]2CCCO[C@@H]2O1 C15H21N3O3
H -2.4325 0.9392 -3.1248
N -2.4996 -1.8952 -0.2449
C 3.5127 0.8953 -1.0063
C -2.4187 0.2032 -2.3357
H -0.7658 -0.3102 3.0507
C -3.5543 -0.3137 -1.8362
H 0.7259 2.1814 2.1840
C 0.7103 1.2554 2.7622
O 1.1721 -0.7439 -0.7059
C 2.2885 1.1370 -1.8905
C -2.9265 -2.7190 0.6775
N -4.2806 -2.7046 0.7708
H 4.2290 1.1810 1.0044
O 0.0762 -0.5673 1.2454
C 2.3435 0.1926 1.1711
H 4.3143 1.5498 -1.3516
C -0.0430 0.4304 -2.4852
H 1.6799 -0.7846 -2.6262
H 0.6318 1.0522 0.1257
C 1.3022 -0.0351 -1.9280
H -4.4864 0.0427 -2.2497
H -1.2373 0.9053 1.8515
H 1.7770 2.0462 -1.5672
N -1.1412 -0.1285 -1.9074
H 2.0425 -0.3514 3.2462
H 2.7915 -0.8026 1.1229
H 2.8635 2.1932 0.5786
H 3.8687 -0.1307 -1.1313
H 2.8572 1.1891 3.0338
H -2.3051 -3.3399 1.2987
C 1.0198 0.0666 0.4268
H -4.8372 -3.2539 1.3980
C -0.3965 0.3277 2.2496
C -3.6305 -1.3066 -0.7835
H -1.0416 -0.8195 -1.1681
H 0.4996 1.5340 3.7946
H -5.7949 -1.6044 -0.2889
O -0.0898 1.2345 -3.4012
H 2.5908 1.3237 -2.9194
C 2.0601 0.5560 2.6412
C 3.2723 1.1807 0.4776
C -4.7480 -1.8060 -0.1591

## N#Cc1ccc(/C=N\C(=O)CCF)cc1, C11H9FN2O

Harmonic vibrations (cm^-1): 8, 44, 57, 81, 103, 122, 143, 179, 230, 255, 308, 365, 391, 404, 450, 523, 542, 552, 562, 630, 642, 662, 734, 754, 805, 846, 852, 860, 894, 968, 989, 995, 1008, 1036, 1061, 1099, 1141, 1160, 1200, 1226, 1231, 1237, 1287, 1316, 1345, 1390, 1420, 1432, 1450, 1465, 1511, 1548, 1610, 1656, 1724, 1759, 2282, 3056, 3083, 3104, 3106, 3146, 3186, 3211, 3214, 3240
Zero-point energy: 4.891 eV
Entropy at 298.15 K (vibrations below 60 cm^-1 counted as 60): 492.5 J/(mol K)
Rotational constants (GHz): 1.102, 0.330, 0.270

24
N#Cc1ccc(/C=N\C(=O)CCF)cc1 C11H9FN2O
C -1.2735 -2.2200 1.5384
H 2.5989 3.3796 -0.8627
C 1.2379 2.2710 0.3781
H -1.7139 -2.5891 2.4672
F -0.8951 -2.7819 -0.7214
C 2.4276 1.9850 -3.1260
C 0.1666 0.3706 -0.6522
N 2.9927 2.2034 -4.1129
C 1.7265 1.7157 -1.9036
H -0.1934 -2.1948 1.6842
C -1.8060 -0.8167 1.3169
C 1.9206 2.5420 -0.7966
C 0.3541 1.1913 0.4646
N -1.1919 0.1439 2.1142
C 0.8525 0.6285 -1.8279
H -0.5083 -0.4702 -0.6288
C -0.3145 0.9930 1.7647
H 1.3874 2.9051 1.2419
O -2.7706 -0.5758 0.6293
C -1.6365 -3.1398 0.4027
H 0.0091 1.6864 2.5391
H -1.3923 -4.1735 0.6366
H -2.6882 -3.0472 0.1437
H 0.7102 -0.0065 -2.6897

## CS(=O)(=O)C[C@H](C#N)C(F)(F)F, C5H6F3NO2S

Harmonic vibrations (cm^-1): 33, 59, 89, 116, 137, 186, 196, 210, 287, 288, 340, 345, 402, 457, 472, 511, 531, 569, 602, 694, 729, 784, 840, 889, 977, 980, 1016, 1100, 1156, 1172, 1200, 1247, 1289, 1296, 1354, 1363, 1381, 1392, 1455, 1464, 1465, 2305, 3064, 3080, 3089, 3148, 3168, 3184
Zero-point energy: 3.230 eV
Entropy at 298.15 K (vibrations below 60 cm^-1 counted as 60): 460.2 J/(mol K)
Rotational constants (GHz): 1.407, 0.527, 0.452

18
CS(=O)(=O)C[C@H](C#N)C(F)(F)F C5H6F3NO2S
H -1.4105 -0.1579 -0.4842
F -1.8367 2.2482 0.7383
H 0.8683 -3.2960 -0.3612
C 0.1031 0.3620 1.7071
N 0.0294 -0.2314 2.6954
H 1.2264 1.2570 0.1954
O 0.1883 -1.5626 -2.4927
O 1.9820 -0.7628 -0.9613
C 0.1780 1.0514 0.4172
C -0.4137 0.2126 -0.7152
H 0.4507 -2.1614 0.9533
F -0.3877 3.0699 -0.6285
C 0.2298 -2.4665 -0.0651
S 0.6256 -1.1682 -1.1894
C -0.5313 2.3975 0.5131
F -0.0239 3.1358 1.4936
H -0.8156 -2.7345 -0.1885
H -0.4621 0.8068 -1.6273